Conformers of C(=N\c1cc2ccsc2cn1)/C1CCCCCC1, calculated (gas phase, atoms numbered as in the SMILES, hydrogens last, ±0.1 kcal/mol)

conformer	shape	energy above the lowest (kcal/mol)
1	C1-N2-C3-C4 -163°; N2-C1-C12-C13 126°	0.00
2	C1-N2-C3-C4 -170°; N2-C1-C12-C13 -113°	0.27
3	C1-N2-C3-C4 -156°; N2-C1-C12-C13 -103°	0.41
4	C1-N2-C3-C4 165°; N2-C1-C12-C13 -121°	0.50
5	C1-N2-C3-C4 174°; N2-C1-C12-C13 -16°	1.02